Electron affinities of radicals, calculated (gas phase, 298.15 K, from a machine-learned potential, ±0.02 eV):

radical: anion | electron affinity (eV)
FC1CC([S])CO1: FC1CC([S-])CO1 | 2.528
[O]C(=O)c1cncs1: O=C([O-])c1cncs1 | 3.994